## Calculated vibrations (isolated molecules, harmonic)

### CC(=O)Cc1cccc(Cc2ccncc2)c1, C15H15NO

Harmonic vibrations (cm^-1): 12, 17, 18, 39, 57, 89, 130, 179, 211, 237, 264, 303, 358, 384, 397, 441, 470, 481, 513, 549, 559, 621, 661, 677, 714, 740, 760, 798, 816, 819, 851, 887, 888, 907, 922, 940, 965, 983, 997, 1004, 1009, 1017, 1028, 1047, 1091, 1104, 1113, 1160, 1177, 1187, 1196, 1232, 1244, 1250, 1258, 1275, 1305, 1318, 1346, 1354, 1376, 1395, 1446, 1471, 1475, 1481, 1486, 1488, 1525, 1531, 1610, 1637, 1647, 1656, 1774, 3040, 3040, 3059, 3083, 3110, 3127, 3154, 3166, 3168, 3171, 3174, 3184, 3188, 3190, 3202
Zero-point energy: 165.0 kcal/mol
Entropy at 298.15 K (vibrations below 60 cm^-1 counted as 60): 524.7 J/(mol K)
Rotational constants (GHz): 0.696, 0.304, 0.240

### CC(=O)Cc1cccc(Oc2ccccc2)c1, C15H14O2

Harmonic vibrations (cm^-1): 16, 20, 24, 37, 70, 90, 122, 200, 225, 248, 288, 333, 381, 410, 419, 449, 460, 492, 530, 563, 576, 618, 628, 657, 706, 708, 744, 777, 800, 812, 843, 849, 876, 890, 911, 922, 971, 983, 992, 1002, 1017, 1019, 1028, 1040, 1043, 1094, 1103, 1170, 1172, 1174, 1180, 1184, 1244, 1258, 1287, 1307, 1317, 1328, 1346, 1349, 1394, 1470, 1471, 1478, 1485, 1491, 1526, 1529, 1635, 1638, 1651, 1653, 1771, 3042, 3046, 3111, 3121, 3164, 3181, 3184, 3187, 3192, 3197, 3200, 3208, 3213, 3214
Zero-point energy: 156.9 kcal/mol
Entropy at 298.15 K (vibrations below 60 cm^-1 counted as 60): 520.1 J/(mol K)
Rotational constants (GHz): 0.744, 0.295, 0.232

### CC(=O)NCc1cccc(B(O)O)c1, C9H12BNO3

Harmonic vibrations (cm^-1): 22, 38, 42, 60, 71, 130, 138, 184, 230, 299, 328, 344, 411, 428, 442, 449, 496, 524, 537, 577, 607, 622, 652, 697, 718, 727, 818, 853, 893, 940, 947, 1000, 1003, 1006, 1016, 1032, 1037, 1060, 1107, 1112, 1143, 1192, 1239, 1261, 1292, 1325, 1356, 1383, 1400, 1408, 1410, 1469, 1479, 1480, 1495, 1525, 1555, 1632, 1656, 1738, 3058, 3070, 3128, 3144, 3147, 3160, 3166, 3188, 3203, 3654, 3861, 3881
Zero-point energy: 131.1 kcal/mol
Entropy at 298.15 K (vibrations below 60 cm^-1 counted as 60): 499.2 J/(mol K)
Rotational constants (GHz): 0.970, 0.430, 0.322

### CC(=O)NCc1cccc(C(C)=O)c1, C11H13NO2

Harmonic vibrations (cm^-1): 22, 40, 47, 63, 72, 143, 156, 176, 187, 252, 305, 350, 364, 424, 434, 439, 469, 501, 573, 606, 615, 629, 677, 709, 731, 821, 851, 899, 947, 949, 970, 998, 1009, 1016, 1031, 1048, 1060, 1104, 1109, 1115, 1181, 1224, 1260, 1290, 1312, 1341, 1348, 1390, 1399, 1407, 1468, 1477, 1478, 1480, 1487, 1495, 1523, 1552, 1635, 1653, 1740, 1745, 3048, 3058, 3072, 3118, 3130, 3140, 3152, 3166, 3167, 3195, 3202, 3212, 3653
Zero-point energy: 138.8 kcal/mol
Entropy at 298.15 K (vibrations below 60 cm^-1 counted as 60): 499.7 J/(mol K)
Rotational constants (GHz): 1.006, 0.444, 0.339

### CC(=O)NCc1cccc(CC(=O)O)c1, C11H13NO3

Harmonic vibrations (cm^-1): 20, 22, 32, 48, 62, 72, 93, 182, 194, 253, 295, 320, 349, 366, 437, 469, 480, 504, 529, 588, 604, 613, 648, 664, 692, 716, 760, 815, 859, 884, 917, 928, 950, 978, 991, 1000, 1018, 1043, 1061, 1112, 1122, 1154, 1180, 1194, 1215, 1263, 1266, 1291, 1322, 1337, 1351, 1389, 1406, 1410, 1463, 1477, 1480, 1485, 1496, 1530, 1553, 1642, 1662, 1746, 1820, 3050, 3054, 3066, 3112, 3122, 3132, 3160, 3171, 3177, 3182, 3200, 3641, 3773
Zero-point energy: 142.5 kcal/mol
Entropy at 298.15 K (vibrations below 60 cm^-1 counted as 60): 518.9 J/(mol K)
Rotational constants (GHz): 0.694, 0.455, 0.303

### CC(=O)NCc1cccc(CO)c1, C10H13NO2

Harmonic vibrations (cm^-1): 21, 29, 40, 60, 65, 145, 178, 195, 274, 296, 312, 342, 406, 440, 442, 472, 517, 578, 618, 631, 671, 723, 773, 809, 855, 920, 928, 943, 990, 998, 1001, 1016, 1034, 1060, 1076, 1108, 1118, 1182, 1192, 1207, 1261, 1276, 1293, 1331, 1348, 1375, 1393, 1408, 1421, 1478, 1480, 1482, 1495, 1513, 1527, 1555, 1640, 1658, 1742, 3030, 3058, 3067, 3093, 3125, 3141, 3150, 3169, 3169, 3186, 3202, 3654, 3832
Zero-point energy: 136.1 kcal/mol
Entropy at 298.15 K (vibrations below 60 cm^-1 counted as 60): 486.0 J/(mol K)
Rotational constants (GHz): 1.268, 0.446, 0.360